Computed isomers (gas phase, 298.15 K)

**C9H16O3 (±0.2 kcal/mol)**

isomer                           relative enthalpy (kcal/mol)
CC(C)(C)[C@@H]1C(=O)OC[C@H]1CO   0.0
CC(C)(C)[C@@H]1C(=O)OC[C@@H]1CO  2.5

**C15H24N2O2S2 (±0.3 kcal/mol)**

isomer                                               relative enthalpy (kcal/mol)
CCC(=O)c1sc(CN)c2c1[C@@H](C[C@H](O)CN)S[C@H](C)C2    0.0
CCC(=O)c1sc(CN)c2c1[C@@H](C[C@@H](O)CN)S[C@H](C)C2   0.8
CCC(=O)c1sc(CN)c2c1[C@@H](C[C@H](O)CN)S[C@@H](C)C2   1.2
CCC(=O)c1sc(CN)c2c1[C@@H](C[C@@H](O)CN)S[C@@H](C)C2  1.4

**C6H8N2O2 (±0.5 kcal/mol)**

isomer                       relative enthalpy (kcal/mol)
NC(=O)/C=C/C=C/C(N)=O        0.0
CC(=O)/N=C/C=C/C(N)=O        11.2
N/C=C/C=C/C=C/[N+](=O)[O-]   95.0
C=C(C)/N=C/C=C/[N+](=O)[O-]  102.7
C=CC/C=C/C=N/[N+](=O)[O-]    116.5

**C5H8O4S (±0.5 kcal/mol)**

isomer            relative enthalpy (kcal/mol)
O=C(O)CCSCC(=O)O  0.0
COC(=O)CSCC(=O)O  11.5

**C8H11B (±0.4 kcal/mol)**

isomer         relative enthalpy (kcal/mol)
CBCc1ccccc1    0.0
BCc1ccc(C)cc1  9.4
BCCc1ccccc1    13.1

**C11H12O2S (±0.6 kcal/mol)**

isomer                             relative enthalpy (kcal/mol)
O=C1O[C@@H](Cc2ccccc2)C[C@@H]1S    0.0
O=C1O[C@@H](S)C[C@@H]1Cc1ccccc1    0.3
CS[C@@H]1C[C@@H](c2ccccc2)OC1=O    2.9
CS[C@@H]1C[C@@H](c2ccccc2)C(=O)O1  3.0
CSC(=O)CC(=O)c1ccc(C)cc1           3.8
CSC(=O)CC(=O)Cc1ccccc1             6.6
C=CCC(=O)CCC(=O)c1cccs1            26.7
O=C(CCC(=O)C1CC1)c1cccs1           29.9

**C6H10O3S (±0.2 kcal/mol)**

isomer                relative enthalpy (kcal/mol)
C=C/C=C\OCS(C)(=O)=O  0.0
C=C/C=C/OCS(C)(=O)=O  0.2

**C8H12O3 (±0.2 kcal/mol)**

isomer                relative enthalpy (kcal/mol)
C=C(C)/C=C/C(=O)OCOC  0.0
C=C(C)/C=C\C(=O)OCOC  6.6